# Reaction enthalpies from bond strengths, calculated (isolated molecules, 298.15 K, bond dissociation enthalpies in kJ/mol, machine-learned potential, ±2 kJ/mol)

C1CC2COCNC2C1 + N → NC1OCNC2CCCC21 + [H][H]
Broken: C-H in C1CC2COCNC2C1 395.8, N-H in N 448.6
Formed: C-N in NC1OCNC2CCCC21 371.5, H-H in [H][H] 435.4
ΔH = 844.4 - 806.9 = 37.5 kJ/mol